# Conformers, computed (gas phase, atoms numbered as in the SMILES, hydrogens last, machine-learned potential, ±0.1 kcal/mol)

## C=C(C)CO/C=C/B(O)O

conformer: shape, energy above the lowest (kcal/mol)
1: C1-C2-C4-O5 -143°; C2-C4-O5-C6 73°; C4-O5-C6-C7 0°; C6-C7-B8-O9 0°; C7-B8-O9-H20 180°, 0.00
2: C1-C2-C4-O5 -142°; C2-C4-O5-C6 74°; C4-O5-C6-C7 0°; C6-C7-B8-O9 1°; C7-B8-O9-H20 -180°, 2.68
3: C1-C2-C4-O5 -142°; C2-C4-O5-C6 73°; C4-O5-C6-C7 0°; C6-C7-B8-O9 18°; C7-B8-O9-H20 6°, 3.34

## OCC[C@@H](CO)Cc1ccncc1

1: H14-O1-C2-C3 19°; O1-C2-C3-C4 -81°; C2-C3-C4-C5 47°; C3-C4-C5-O6 56°; C4-C5-O6-H22 171°; hydrogen bond O1-H···O6 1.97 Å, 0.00
2: H14-O1-C2-C3 -64°; O1-C2-C3-C4 -75°; C2-C3-C4-C5 62°; C3-C4-C5-O6 -75°; C4-C5-O6-H22 74°; hydrogen bond O6-H···O1 1.86 Å, 0.31
3: H14-O1-C2-C3 -78°; O1-C2-C3-C4 53°; C2-C3-C4-C5 53°; C3-C4-C5-O6 -78°; C4-C5-O6-H22 174°; hydrogen bond O1-H···O6 2.05 Å, 0.42
4: H14-O1-C2-C3 22°; O1-C2-C3-C4 64°; C2-C3-C4-C5 -60°; C3-C4-C5-O6 -44°; C4-C5-O6-H22 -167°; hydrogen bond O1-H···O6 2.09 Å, 1.13
5: H14-O1-C2-C3 -176°; O1-C2-C3-C4 -64°; C2-C3-C4-C5 -48°; C3-C4-C5-O6 -54°; C4-C5-O6-H22 -175°, 1.39

## C=C(C)CNC(=O)[C@@H](N)c1cccs1

1: C1-C2-C4-N5 122°; C2-C4-N5-C6 98°; C4-N5-C6-O7 9°; N5-C6-C8-N9 -26°; C6-C8-N9-H24 -68°, 0.00
2: C1-C2-C4-N5 122°; C2-C4-N5-C6 98°; C4-N5-C6-O7 11°; N5-C6-C8-N9 -24°; C6-C8-N9-H24 170°, 0.59
3: C1-C2-C4-N5 -120°; C2-C4-N5-C6 -102°; C4-N5-C6-O7 2°; N5-C6-C8-N9 -25°; C6-C8-N9-H24 -71°, 1.07
4: C1-C2-C4-N5 -124°; C2-C4-N5-C6 -101°; C4-N5-C6-O7 -12°; N5-C6-C8-N9 152°; C6-C8-N9-H24 33°, 1.93

## CCO[C@@]1(P(C)C)OSC[C@@H]1OC(F)(F)F

1: C1-C2-O3-C4 169°; C2-O3-C4-P5 -73°; O3-C4-P5-C6 -77°; C10-C11-O12-C13 90°; C11-O12-C13-F14 59°, 0.00
2: C1-C2-O3-C4 -140°; C2-O3-C4-P5 -90°; O3-C4-P5-C6 161°; C10-C11-O12-C13 97°; C11-O12-C13-F14 -60°, 1.55
3: C1-C2-O3-C4 -147°; C2-O3-C4-P5 -76°; O3-C4-P5-C6 71°; C10-C11-O12-C13 111°; C11-O12-C13-F14 60°, 1.91

## CCO[C@@]1(P(C)C)OSC[C@H]1OC(F)(F)F

1: C1-C2-O3-C4 -178°; C2-O3-C4-P5 -64°; O3-C4-P5-C6 -166°; C10-C11-O12-C13 -93°; C11-O12-C13-F14 58°, 0.00
2: C1-C2-O3-C4 170°; C2-O3-C4-P5 -172°; O3-C4-P5-C6 -53°; C10-C11-O12-C13 -88°; C11-O12-C13-F14 58°, 1.47
3: C1-C2-O3-C4 -165°; C2-O3-C4-P5 -155°; O3-C4-P5-C6 60°; C10-C11-O12-C13 -122°; C11-O12-C13-F14 -179°, 1.67
4: C1-C2-O3-C4 164°; C2-O3-C4-P5 -91°; O3-C4-P5-C6 -36°; C10-C11-O12-C13 -96°; C11-O12-C13-F14 -64°, 2.24

## C=CCC/N=C(\CCc1ccccc1)OC

1: C1-C2-C3-C4 -122°; C2-C3-C4-N5 -64°; C3-C4-N5-C6 179°; N5-C6-C7-C8 105°; C6-C7-C8-C9 -64°, 0.00
2: C1-C2-C3-C4 119°; C2-C3-C4-N5 63°; C3-C4-N5-C6 -165°; N5-C6-C7-C8 -104°; C6-C7-C8-C9 63°, 0.01
3: C1-C2-C3-C4 117°; C2-C3-C4-N5 173°; C3-C4-N5-C6 92°; N5-C6-C7-C8 108°; C6-C7-C8-C9 -62°, 0.32
4: C1-C2-C3-C4 0°; C2-C3-C4-N5 69°; C3-C4-N5-C6 167°; N5-C6-C7-C8 107°; C6-C7-C8-C9 -63°, 0.70
5: C1-C2-C3-C4 116°; C2-C3-C4-N5 180°; C3-C4-N5-C6 -96°; N5-C6-C7-C8 -92°; C6-C7-C8-C9 178°, 1.45